Reaction thermochemistry, calculated (gas phase, 298.15 K, ±0.7 kcal/mol)

| reaction | heat of reaction (kcal/mol) | ΔG (kcal/mol) |
| --- | --- | --- |
| N#COc1ccncc1 + O[N+](=O)[O-] = N#COc1ccnc([N+](=O)[O-])c1 + O | -26.1 | -24.7 |
| N#COc1ccncc1 + ClCl = N#COc1ccncc1Cl + Cl | -25.3 | -24.8 |
| N#COc1ccncc1 + O = NC(=O)Oc1ccncc1 | -40.1 | -28.9 |
| N#COc1ccncc1 + O[N+](=O)[O-] = N#COc1ccncc1[N+](=O)[O-] + O | -19.6 | -18.3 |
| N#COc1cn[nH]c1 + O[N+](=O)[O-] = N#COc1cn[nH]c1[N+](=O)[O-] + O | -21.2 | -19.7 |
| N#COc1cn[nH]c1 + O[N+](=O)[O-] = N#COc1c[nH]nc1[N+](=O)[O-] + O | -20.9 | -19.5 |
| N#COc1cn[nH]c1 + ClCl = N#COc1c[nH]nc1Cl + Cl | -25.4 | -25.0 |
| N#COc1cn[nH]n1 + ClCl = N#COc1n[nH]nc1Cl + Cl | -23.7 | -23.2 |
| N#COc1cn[nH]n1 + O[N+](=O)[O-] = N#COc1n[nH]nc1[N+](=O)[O-] + O | -18.1 | -16.8 |